Geometry, computed (gas phase, Å, at the energy minimum)

32
C9H17N3O2Si
C 1.0701 -0.3513 -2.5908
H 0.0440 -3.1598 -1.5825
C -3.0151 1.5913 -1.6494
N 1.9445 0.5054 2.2148
C 0.2559 -2.6082 -0.6673
H 0.6544 -0.8840 -3.4470
H 1.2772 -2.8246 -0.3492
O -1.6944 1.1241 -1.4937
H -3.6014 1.4144 -0.7427
C 1.9399 2.9710 2.5841
H 3.0181 3.0640 2.7116
H 2.4778 0.2584 3.0282
H 0.4493 -2.2854 1.8515
H 0.9983 0.7180 -2.7909
H 1.5859 3.8510 2.0547
N -0.3255 -2.9045 1.6617
H 1.4803 2.9635 3.5722
N 1.5265 -0.4677 1.3823
O -1.8424 -3.4816 0.0794
Si 0.1408 -0.7695 -1.0346
H -2.9655 2.6592 -1.8458
C 1.5866 1.7479 1.8117
H -3.5098 1.0911 -2.4873
C -0.7422 -3.0452 0.3723
H 0.4296 2.3328 0.0359
H -1.0306 -3.0217 2.3679
C -1.6625 -0.2737 -1.2261
H -2.2342 -0.5080 -0.3191
H 2.1246 -0.6135 -2.5022
C 0.8695 0.1715 0.4037
C 0.8857 1.5688 0.6408
H -2.1356 -0.8335 -2.0442
SMILES: COC[Si@](C)(CC(N)=O)c1cc(C)[nH]n1

35
C10H19N3O2Si
H 1.9702 -2.1696 0.1330
C 0.0557 -2.8677 1.7861
H 2.2106 -0.9693 -3.2097
H -0.9508 -0.2495 1.2241
C 0.6659 1.6639 0.3598
H 1.3579 1.3821 -3.2776
C 1.1405 -0.8223 -3.2417
H 1.0107 2.5354 -0.2062
H -1.1854 2.6772 0.8550
N -1.3810 0.6700 1.2695
N -3.4816 1.7276 1.6481
H 1.0826 1.7691 1.3656
H -0.5473 -0.6041 -1.8554
C -0.8563 1.7318 0.4276
H 0.5994 -1.5706 -3.8002
C 0.4604 -0.2391 -2.0197
N -4.4503 -0.0215 2.7261
H 3.7360 -0.2994 -1.3041
H -0.2525 0.7830 -3.8694
H 0.5648 -2.6614 2.7310
Si 1.4269 0.1708 -0.4980
H -1.2800 1.6712 -0.5798
H -5.4804 1.7444 2.4510
H 1.9928 -1.1383 1.5637
C 1.4454 -1.3450 0.6338
O 0.1098 -1.7403 0.9330
C -4.5649 1.1992 2.2953
O -3.1283 -0.3618 2.3259
C 3.2042 0.5671 -0.9101
H 3.7343 0.9057 -0.0185
C -2.6430 0.7241 1.7097
H -0.9924 -3.0804 1.9770
H 0.5266 -3.7301 1.3082
C 0.6309 0.5822 -3.2828
H 3.2686 1.3658 -1.6504
SMILES: COC[Si@](C)(CCNc1ncno1)C1CC1